Geometry, computed (gas phase, Å, at the energy minimum)

29
C12H14N2O
N -0.4891 4.1082 -4.2271
C -0.5862 2.3937 -1.1736
H -2.5650 -2.6352 0.5093
H -3.0670 -1.1958 1.4153
N -0.9986 -1.3745 1.2136
H -2.4593 -1.0265 -0.2366
C 0.2720 2.6093 -2.2530
H -0.9797 -3.1399 2.4001
C 1.9368 1.2228 -1.2083
H 2.1979 2.1951 -3.1070
C -0.8382 -2.0530 2.4897
H -1.5630 -1.6655 3.2030
H -0.8417 1.4051 0.7128
H 0.1615 -1.8760 2.8863
C 1.5276 0.0964 0.9998
H 2.5742 0.2630 1.2464
C -0.1478 3.4383 -3.3460
H -1.5630 2.8553 -1.1674
H -0.2584 -1.4553 -0.7233
C 1.0871 1.0003 -0.1233
C -0.1767 1.5905 -0.1191
C -2.3420 -1.5748 0.6970
C 1.3887 -1.3616 0.5916
O 2.3521 -2.0842 0.4764
C -0.0106 -1.8529 0.2648
H 0.9088 0.2785 1.8773
H 0.0241 -2.9484 0.1904
C 1.5383 2.0218 -2.2694
H 2.9174 0.7654 -1.2195
SMILES: CN(C)CC(=O)Cc1ccc(C#N)cc1

19
C6H8F2O3
H 0.3829 1.9648 -0.1481
O -0.0218 -2.1051 1.5105
F -0.9009 3.6487 -1.6092
H -0.2573 -1.3507 3.4318
F -1.3787 1.9564 -2.9070
H -0.0417 -3.1144 3.2527
C -0.2701 1.5125 -0.8943
H 0.4995 -1.8968 -1.0182
C 0.3663 0.2091 -1.3290
O 0.8361 -0.0314 1.4421
H 0.4727 2.6189 -2.6232
C 0.3207 -0.9713 0.8923
O 1.1459 0.1665 -2.2520
H -1.2401 1.3510 -0.4252
H 1.3482 -2.0077 3.0692
C -0.0153 -1.0462 -0.5764
C 0.2814 -2.1381 2.9127
C -0.4383 2.4519 -2.0563
H -1.0894 -1.2181 -0.6725
SMILES: COC(=O)CC(=O)CC(F)F

20
C6H9NO4
O -1.1079 1.0997 -1.0458
C 1.0944 0.2924 -0.4916
O 0.7362 -2.0253 -0.8243
C -0.3868 -2.2507 1.9381
O 0.6376 2.5128 -1.0907
C 0.0668 1.3204 -0.8973
H 0.0384 -3.5121 0.3934
H 0.3431 4.4300 -1.6373
H -0.0565 -4.2416 1.9713
H -0.4808 -0.1672 1.5666
H -1.0446 3.6945 -0.7859
H -1.5204 -1.1220 0.5239
C -0.5268 -1.0772 0.9756
O -0.4698 -2.0784 3.1383
H -0.7189 3.2616 -2.4731
H 1.6334 0.6645 0.3816
C -0.2649 3.5405 -1.5264
C 0.4560 -1.0411 -0.1738
H 1.8081 0.1648 -1.3032
N -0.2369 -3.4656 1.3605
SMILES: COC(=O)CC(=O)CC(N)=O